Enthalpies of isomers (calculated, gas phase, 298.15 K, from a machine-learned potential, ±0.2 kcal/mol)

C6H9ClO2:

{"isomer": "COC(=O)[C@H]1C[C@H](Cl)C1", "enthalpy_above_the_lowest_of_these_kcal_per_mol": 0.2}
{"isomer": "COC(=O)[C@H]1C[C@@H](Cl)C1", "enthalpy_above_the_lowest_of_these_kcal_per_mol": 0.0}

C5H9NO2:

{"isomer": "C[C@@H]1CC[C@H]1[N+](=O)[O-]", "enthalpy_above_the_lowest_of_these_kcal_per_mol": 49.6}
{"isomer": "C/N=C(\\CC=O)OC", "enthalpy_above_the_lowest_of_these_kcal_per_mol": 0.0}

C7H10O4:

{"isomer": "COC(=O)C/C=C\\CC(=O)O", "enthalpy_above_the_lowest_of_these_kcal_per_mol": 0.1}
{"isomer": "COC(=O)C/C=C/CC(=O)O", "enthalpy_above_the_lowest_of_these_kcal_per_mol": 0.0}